Calculated reaction thermochemistry (isolated molecules, 298.15 K, machine-learned potential, ±3 kJ/mol)

reaction                                                                                                      type                                             heat of reaction (kJ/mol)
Nc1cccc(S(=O)(=O)NCCO)c1 + chlorine, ClCl ⇌ Nc1cccc(S(=O)(=O)NC(Cl)CO)c1 + hydrogen chloride, Cl              chlorination of a saturated carbon               -128
Nc1cccc(S(=O)(=O)NCCO)c1 + chlorine, ClCl ⇌ Nc1cc(Cl)cc(S(=O)(=O)NCCO)c1 + hydrogen chloride, Cl              chlorination of the aromatic ring                -120
CC(=O)C(=C=O)Cc1ccc(C)cc1 + chlorine, ClCl ⇌ CC(=O)C(=C=O)C(Cl)c1ccc(C)cc1 + hydrogen chloride, Cl            chlorination of a saturated carbon               -115
CC(=O)C(=C=O)Cc1ccc(C)cc1 + chlorine, ClCl ⇌ CC(=O)C(=C=O)Cc1ccc(C)cc1Cl + hydrogen chloride, Cl              chlorination of the aromatic ring                -130
O=C(C=CO)CCCl ⇌ C=CC(=O)C=CO + hydrogen chloride, Cl                                                          loss of hydrogen chloride                        57
O=C(C=CO)CCCl + hydrogen chloride, Cl ⇌ O=C(CCCl)CC(O)Cl                                                      addition of hydrogen chloride to the C=C bond    -14
SC(c1ccccc1)C1CO1 + methane, C ⇌ methyloxirane, CC1CO1 + SCc1ccccc1                                           exchange of groups with methane                  17
SC(c1ccccc1)C1CO1 + nitric acid, O[N+](=O)[O-] ⇌ O=[N+]([O-])c1cccc(C(S)C2CO2)c1 + water, O                   nitration of the aromatic ring with nitric acid  -125
CC(C)(C)c1ccc(-c2ccc(Cl)cc2)s1 + chlorine, ClCl ⇌ CC(C)(C)c1ccc(-c2ccc(Cl)cc2Cl)s1 + hydrogen chloride, Cl    chlorination of the aromatic ring                -111
CC(C)(C)c1ccc(-c2ccc(Cl)cc2)s1 + chlorine, ClCl ⇌ CC(C)(C)c1ccc(-c2ccc(Cl)c(Cl)c2)s1 + hydrogen chloride, Cl  chlorination of the aromatic ring                -114
COC(=O)CC(O)CN + methane, C ⇌ CCC(=O)OC + ethanolamine, NCCO                                                  exchange of groups with methane                  32
COC(=O)CC(O)CN + water, O ⇌ methanol, CO + NCC(O)CC(=O)O                                                      hydrolysis of the C(=O)-O bond                   21